# Conformers, calculated (gas phase, atoms numbered as in the SMILES, hydrogens last, machine-learned potential, ±0.4 kJ/mol)

## O=C(/C=C\[C@@H](O)c1ccc(Cl)cc1)CCO

conformer: shape, relative energy (kJ/mol)
1: O1-C2-C3-C4 12°; C3-C4-C5-O6 145°; C4-C5-O6-H20 178°; C4-C5-C7-C8 104°; O1-C2-C14-C15 5°; hydrogen bond O16-H···O1 2.16 Å, 0.0
2: O1-C2-C3-C4 18°; C3-C4-C5-O6 140°; C4-C5-O6-H20 177°; C4-C5-C7-C8 98°; O1-C2-C14-C15 -5°; hydrogen bond O16-H···O1 2.17 Å, 0.2
3: O1-C2-C3-C4 18°; C3-C4-C5-O6 136°; C4-C5-O6-H20 -67°; C4-C5-C7-C8 83°; O1-C2-C14-C15 -3°; hydrogen bond O16-H···O1 2.17 Å, 2.7
4: O1-C2-C3-C4 -30°; C3-C4-C5-O6 79°; C4-C5-O6-H20 -69°; C4-C5-C7-C8 -109°; O1-C2-C14-C15 115°; hydrogen bond O6-H···O1 2.04 Å, 8.1
5: O1-C2-C3-C4 22°; C3-C4-C5-O6 139°; C4-C5-O6-H20 177°; C4-C5-C7-C8 -81°; O1-C2-C14-C15 81°, 11.4

## COC(=O)[C@@H]1CC[C@@H]([S@](C)=O)C1=O

1: C1-O2-C3-O4 2°; O2-C3-C5-C6 -151°; C7-C8-S9-C10 -179°, 0.0
2: C1-O2-C3-O4 3°; O2-C3-C5-C6 -152°; C7-C8-S9-C10 -180°, 0.9
3: C1-O2-C3-O4 -1°; O2-C3-C5-C6 61°; C7-C8-S9-C10 -180°, 3.7
4: C1-O2-C3-O4 -2°; O2-C3-C5-C6 51°; C7-C8-S9-C10 179°, 5.8
5: C1-O2-C3-O4 0°; O2-C3-C5-C6 -108°; C7-C8-S9-C10 64°, 12.6

## C/C=C/N1[C@@H](C#N)N[C@@H](S(N)(=O)=O)[C@H](F)[C@@H]1C(=O)O

1: C2-C3-N4-C5 7°; N8-C9-S10-N11 -64°; C9-S10-N11-H28 -130°; C14-C16-C17-O18 -68°; C16-C17-O19-H32 180°, 0.0
2: C2-C3-N4-C5 147°; N8-C9-S10-N11 71°; C9-S10-N11-H28 125°; C14-C16-C17-O18 106°; C16-C17-O19-H32 -180°, 9.2
3: C2-C3-N4-C5 142°; N8-C9-S10-N11 90°; C9-S10-N11-H28 128°; C14-C16-C17-O18 20°; C16-C17-O19-H32 9°, 9.6
4: C2-C3-N4-C5 -7°; N8-C9-S10-N11 67°; C9-S10-N11-H28 129°; C14-C16-C17-O18 -83°; C16-C17-O19-H32 -179°; hydrogen bond N8-H···O18 2.27 Å, 10.4
5: C2-C3-N4-C5 -10°; N8-C9-S10-N11 -157°; C9-S10-N11-H28 107°; C14-C16-C17-O18 22°; C16-C17-O19-H32 4°, 14.5